# Computed reaction enthalpies from bond strengths (gas phase, 298.15 K, bond dissociation enthalpies in kcal/mol, from a machine-learned potential, ±0.5 kcal/mol)

[SiH3]C1CCC1 (silylcyclobutane) + BrBr (bromine) → Br (hydrogen bromide) + [SiH3]C1(Br)CCC1; broken H-C in [SiH3]C1CCC1 (silylcyclobutane) 95.0, Br-Br in BrBr (bromine) 46.0; formed H-Br in Br (hydrogen bromide) 87.2, C-Br in [SiH3]C1(Br)CCC1 68.6; ΔH 141.0 - 155.8 = -14.8 kcal/mol

c1csc(C2CCC2)c1 (2-cyclobutylthiophene) + Cl (hydrogen chloride) → ClC1CCC1c1cccs1 + [H][H] (hydrogen); broken C-H in c1csc(C2CCC2)c1 (2-cyclobutylthiophene) 100.5, Cl-H in Cl (hydrogen chloride) 103.0; formed C-Cl in ClC1CCC1c1cccs1 87.7, H-H in [H][H] (hydrogen) 104.1; ΔH 203.5 - 191.8 = 11.7 kcal/mol